Calculated reaction enthalpies from bond strengths (isolated molecules, 298.15 K, bond dissociation enthalpies in kcal/mol, ±0.5 kcal/mol)

NCc1cc(F)no1 + S → Fc1cc(S)on1 + CN
Broken: C-C in NCc1cc(F)no1 104.4, S-H in S 90.9
Formed: C-S in Fc1cc(S)on1 93.4, C-H in CN 92.7
ΔH = 195.3 - 186.1 = 9.2 kcal/mol

CC(=O)OCOCS(C)(=O)=O + ClCl → CS(=O)(=O)COCCl + CC(=O)OCl
Broken: C-O in CC(=O)OCOCS(C)(=O)=O 91.3, Cl-Cl in ClCl 57.8
Formed: C-Cl in CS(=O)(=O)COCCl 84.1, O-Cl in CC(=O)OCl 47.0
ΔH = 149.1 - 131.1 = 18.0 kcal/mol